## Electron affinities of radicals (calculated, isolated molecules, 298.15 K, ±2 kJ/mol)

radical	anion	electron affinity (kJ/mol)
C=CC(C[O])OCC=CP(C)C	C=CC(C[O-])OCC=CP(C)C	231